Bond strengths (computed, isolated molecules, 298.15 K, machine-learned potential, ±0.02 eV)

COP(OC)OCC1CO1

bond: radicals formed; bond dissociation enthalpy (eV)
C-H: COP(OC)OC[C]1CO1 + hydrogen atom ([H]); 4.535
C-H: COP(OC)OCC1[CH]O1 + hydrogen atom ([H]); 4.503
C-H: [CH2]OP(OC)OCC1CO1 + hydrogen atom ([H]); 4.284
O-P: CO[P]OC + [O]CC1CO1; 4.201
O-P: methoxy radical (C[O]) + CO[P]OCC1CO1; 4.167
C-H: COP(OC)O[CH]C1CO1 + hydrogen atom ([H]); 4.133
C-C: [CH2]OP(OC)OC + [CH]1CO1; 4.108
C-O: methyl radical ([CH3]) + COP([O])OCC1CO1; 2.527
C-O: COP([O])OC + [CH2]C1CO1; 2.453

ON=Cc1ccn[nH]1

C-C: [CH]=NO + [c]1ccn[nH]1; 5.256
C-H: ON=Cc1[c]cn[nH]1 + hydrogen atom ([H]); 5.233
C-H: ON=Cc1c[c]n[nH]1 + hydrogen atom ([H]); 5.114
C-H: ON=[C]c1ccn[nH]1 + hydrogen atom ([H]); 4.650
N-H: ON=CC1=CC=N[N]1 + hydrogen atom ([H]); 4.530
O-H: [O]N=Cc1ccn[nH]1 + hydrogen atom ([H]); 3.679
N-O: hydroxyl radical ([OH]) + [N]=Cc1ccn[nH]1; 2.818

CC(=O)c1c[nH]c2cc(N)ccc12

C-H: CC(=O)c1[c][nH]c2cc(N)ccc12 + hydrogen atom ([H]); 5.152
C-H: CC(=O)c1c[nH]c2[c]c(N)ccc12 + hydrogen atom ([H]); 4.962
C-H: CC(=O)c1c[nH]c2cc(N)[c]cc12 + hydrogen atom ([H]); 4.917
C-H: CC(=O)c1c[nH]c2cc(N)c[c]c12 + hydrogen atom ([H]); 4.914
C-C: acetyl radical (C[C]=O) + Nc1ccc2[c]c[nH]c2c1; 4.686
C-N: CC(=O)c1c[nH]c2c[c]ccc12 + amino radical ([NH2]); 4.492
C-H: [CH2]C(=O)c1c[nH]c2cc(N)ccc12 + hydrogen atom ([H]); 4.188
N-H: CC(=O)c1c[nH]c2cc([NH])ccc12 + hydrogen atom ([H]); 3.866
N-H: CC(=O)C1=C[N]c2cc(N)ccc21 + hydrogen atom ([H]); 3.824
C-C: methyl radical ([CH3]) + Nc1ccc2c([C]=O)c[nH]c2c1; 3.650

COC(=O)c1c[nH]c2cc(O)ccc12

C-H: COC(=O)c1[c][nH]c2cc(O)ccc12 + hydrogen atom ([H]); 5.217
C-C: CO[C]=O + Oc1ccc2[c]c[nH]c2c1; 5.097
C-H: COC(=O)c1c[nH]c2[c]c(O)ccc12 + hydrogen atom ([H]); 4.991
C-H: COC(=O)c1c[nH]c2cc(O)c[c]c12 + hydrogen atom ([H]); 4.970
C-H: COC(=O)c1c[nH]c2cc(O)[c]cc12 + hydrogen atom ([H]); 4.919
C-O: COC(=O)c1c[nH]c2c[c]ccc12 + hydroxyl radical ([OH]); 4.822
C-O: methoxy radical (C[O]) + O=[C]c1c[nH]c2cc(O)ccc12; 4.313
C-H: [CH2]OC(=O)c1c[nH]c2cc(O)ccc12 + hydrogen atom ([H]); 4.284
N-H: COC(=O)C1=C[N]c2cc(O)ccc21 + hydrogen atom ([H]); 3.961
C-O: methyl radical ([CH3]) + [O]C(=O)c1c[nH]c2cc(O)ccc12; 3.794
O-H: COC(=O)c1c[nH]c2cc([O])ccc12 + hydrogen atom ([H]); 3.643

C#Cc1cccc(OC(C)=O)c1N(C)C

C-C: [C]#C + CC(=O)Oc1ccc[c]c1N(C)C; 5.957
C-H: [C]#Cc1cccc(OC(C)=O)c1N(C)C + hydrogen atom ([H]); 5.488
C-H: C#Cc1cc[c]c(OC(C)=O)c1N(C)C + hydrogen atom ([H]); 4.971
C-H: C#Cc1[c]ccc(OC(C)=O)c1N(C)C + hydrogen atom ([H]); 4.938
C-H: C#Cc1c[c]cc(OC(C)=O)c1N(C)C + hydrogen atom ([H]); 4.917
C-H: C#Cc1cccc(OC([CH2])=O)c1N(C)C + hydrogen atom ([H]); 4.285
C-O: C#Cc1ccc[c]c1N(C)C + CC([O])=O; 4.234
C-N: C#Cc1[c]c(OC(C)=O)ccc1 + C[N]C; 4.139
C-C: C#Cc1cccc(O[C]=O)c1N(C)C + methyl radical ([CH3]); 4.010
C-H: C#Cc1cccc(OC(C)=O)c1N([CH2])C + hydrogen atom ([H]); 3.983
C-O: C#Cc1cccc([O])c1N(C)C + acetyl radical (C[C]=O); 3.031
C-N: C#Cc1cccc(OC(C)=O)c1[N]C + methyl radical ([CH3]); 3.027

NN1CCC(F)C1

C-F: NN1C[CH]CC1 + fluorine atom ([F]); 4.880
C-H: NN1C[CH]C(F)C1 + hydrogen atom ([H]); 4.300
C-H: NN1CC[C](F)C1 + hydrogen atom ([H]); 4.298
C-H: NN1[CH]CC(F)C1 + hydrogen atom ([H]); 4.019
C-H: NN1[CH]C(F)CC1 + hydrogen atom ([H]); 3.871
N-H: [NH]N1CCC(F)C1 + hydrogen atom ([H]); 3.483
N-N: amino radical ([NH2]) + FC1CC[N]C1; 2.607

N#CCC(CO)CC1CCC1

C-C: [C]#N + [CH2]C(CO)CC1CCC1; 5.297
O-H: N#CCC(C[O])CC1CCC1 + hydrogen atom ([H]); 4.546
C-H: N#CCC(CO)CC1[CH]CC1 + hydrogen atom ([H]); 4.357
C-H: N#CCC(CO)CC1C[CH]C1 + hydrogen atom ([H]); 4.343
C-H: N#CC[C](CO)CC1CCC1 + hydrogen atom ([H]); 4.316
C-H: N#CCC([CH]C1CCC1)CO + hydrogen atom ([H]); 4.286
C-H: N#CCC(CO)C[C]1CCC1 + hydrogen atom ([H]); 4.233
C-H: N#CCC([CH]O)CC1CCC1 + hydrogen atom ([H]); 4.122
C-O: [CH2]C(CC#N)CC1CCC1 + hydroxyl radical ([OH]); 4.121
C-H: N#C[CH]C(CO)CC1CCC1 + hydrogen atom ([H]); 4.070
C-C: [CH2]C(CO)CC#N + [CH]1CCC1; 3.921
C-C: N#CC[CH]CO + [CH2]C1CCC1; 3.893
C-C: N#CC[CH]CC1CCC1 + [CH2]O; 3.782
C-C: [CH2]C#N + OC[CH]CC1CCC1; 3.630

CCc1ccc(C(N)=O)cn1

C-H: CCc1[c]cc(C(N)=O)cn1 + hydrogen atom ([H]); 4.898
N-H: CCc1ccc(C([NH])=O)cn1 + hydrogen atom ([H]); 4.806
C-H: CCc1c[c]c(C(N)=O)cn1 + hydrogen atom ([H]); 4.797
C-H: CCc1ccc(C(N)=O)[c]n1 + hydrogen atom ([H]); 4.517
C-H: [CH2]Cc1ccc(C(N)=O)cn1 + hydrogen atom ([H]); 4.421
C-C: CCc1cc[c]cn1 + N[C]=O; 4.393
C-C: ethyl radical ([CH2]C) + NC(=O)c1cc[c]nc1; 4.323
C-N: CCc1ccc([C]=O)cn1 + amino radical ([NH2]); 4.269
C-H: C[CH]c1ccc(C(N)=O)cn1 + hydrogen atom ([H]); 3.773
C-C: methyl radical ([CH3]) + [CH2]c1ccc(C(N)=O)cn1; 3.412